Enthalpies of isomers (calculated, gas phase, 298.15 K)

C8H12O4 (±0.9 kJ/mol):

isomer	enthalpy above the lowest of these (kJ/mol)
CC[C@@H]1C[C@@H](C(=O)OC)C(=O)O1	0.4
CC[C@@H]1C[C@H](C(=O)OC)C(=O)O1	0.0

C15H20N2O3S2 (±1.3 kJ/mol):

isomer	enthalpy above the lowest of these (kJ/mol)
CS[C@@H]1OC[C@@H](C(C)(C)C)[C@H](C#Cc2ncsc2/C=N/O)O1	5.1
CS[C@@H]1OC[C@H](C(C)(C)C)[C@@H](C#Cc2ncsc2/C=N/O)O1	5.9
CS[C@@H]1OC[C@@H](C(C)(C)C)[C@@H](C#Cc2ncsc2/C=N\O)O1	0.0
CS[C@@H]1OC[C@H](C(C)(C)C)[C@H](C#Cc2ncsc2/C=N/O)O1	9.0

C9H11NOS (±0.9 kJ/mol):

isomer	enthalpy above the lowest of these (kJ/mol)
COc1ccc([C@@H]2N[C@@H]2S)cc1	6.6
COc1ccc([C@@H]2N[C@H]2S)cc1	0.0

C7H8O2 (±0.8 kJ/mol):

isomer	enthalpy above the lowest of these (kJ/mol)
C#C/C=C/OC[C@@H]1CO1	0.0
C#C/C=C\OC[C@@H]1CO1	1.1

C15H24N4O2 (±1.3 kJ/mol):

isomer	enthalpy above the lowest of these (kJ/mol)
CNC[C@@H](OC(=O)c1ccc(NN)cc1)[C@@H]1CCCCN1	2.5
CNC[C@@H](OC(=O)c1ccc(NN)cc1)[C@H]1CCCCN1	0.0

C5H7ClO2 (±0.8 kJ/mol):

isomer	enthalpy above the lowest of these (kJ/mol)
O=C/C=C\[C@@H](O)CCl	8.7
O=C/C=C/[C@@H](O)CCl	0.0

C6H10S (±1.4 kJ/mol):

isomer	enthalpy above the lowest of these (kJ/mol)
CC#CCCSC	40.6
C#CCCSCC	55.8
CC(=S)C1CCC1	0.0
C/C(=C\S)C1CC1	10.1

C11H11BrO2 (±3 kJ/mol):

isomer	enthalpy above the lowest of these (kJ/mol)
Cc1ccc(CC(=O)C(=O)CBr)cc1	9.0
Cc1ccc([C@@H](O)/C=C/C(=O)Br)cc1	24.7
CC(=O)Oc1cccc(/C=C/CBr)c1	0.0
CC(=O)OC/C=C/c1cccc(Br)c1	3.0